**Isomers, computed (isolated molecules, 298.15 K)**

C6H8OS (±0.8 kJ/mol):

| isomer | ΔH relative to the lowest isomer listed (kJ/mol) |
| --- | --- |
| C=C/C=C\C(=O)SC | 6.5 |
| C=C/C=C/C(=O)SC | 0.0 |

C15H23N3S2 (±1.3 kJ/mol):

| isomer | ΔH relative to the lowest isomer listed (kJ/mol) |
| --- | --- |
| c1cnc(C[C@H]2SCCCC[C@H]3CNCSC[C@@H]32)cn1 | 1.6 |
| c1cnc(C[C@H]2SCCCC[C@@H]3CNCSC[C@@H]32)cn1 | 6.2 |
| c1cnc(C[C@H]2SCCCC[C@H]3CNCSC[C@H]32)cn1 | 3.5 |
| c1cnc(C[C@H]2SCCCC[C@@H]3CNCSC[C@H]32)cn1 | 0.0 |

C6H12N2O2 (±1.9 kJ/mol):

| isomer | ΔH relative to the lowest isomer listed (kJ/mol) |
| --- | --- |
| C=CCN(C(=O)O)N(C)C | 0.0 |
| CN(C)[C@H]1CC[C@@H]1[N+](=O)[O-] | 242.6 |
| NCC1([N+](=O)[O-])CCCC1 | 120.5 |

C5H7F3Si (±1.7 kJ/mol):

| isomer | ΔH relative to the lowest isomer listed (kJ/mol) |
| --- | --- |
| FC(F)(F)C1=C[C@H]([SiH3])C1 | 45.2 |
| C=C(/C=C/[SiH3])C(F)(F)F | 2.0 |
| C=C([SiH3])/C=C/C(F)(F)F | 0.0 |

C9H10N2O (±0.9 kJ/mol):

| isomer | ΔH relative to the lowest isomer listed (kJ/mol) |
| --- | --- |
| C/C(=C/C(N)=O)c1ccncc1 | 6.2 |
| C/C(=C\C(N)=O)c1ccncc1 | 0.0 |

C6H12O4 (±0.8 kJ/mol):

| isomer | ΔH relative to the lowest isomer listed (kJ/mol) |
| --- | --- |
| C[C@H](O)[C@H](O)CCC(=O)O | 3.5 |
| C[C@H](O)[C@@H](O)CCC(=O)O | 0.0 |